**Tautomers (calculated, gas phase, 298.15 K, ±2 kJ/mol)**

| tautomer A | tautomer B | ΔH (A to B) (kJ/mol) | ΔG (A to B) (kJ/mol) |
| --- | --- | --- | --- |
| CCN1CCC(C=O)CC1=O | CCN1CCC(=CO)CC1=O | 30 | 30 |
| CCN1CCC(C=O)CC1=O | CCN1CCC(=CO)C=C1O | 108 | 109 |
| CCN1CCC(C=O)CC1=O | CCN1CCC(C=O)C=C1O | 91 | 93 |